**Calculated isomers (gas phase, 298.15 K)**

**C17H28F2N2O2 (±0.3 kcal/mol)**

isomer	enthalpy above the lowest of these (kcal/mol)
C[C@H]1CN[C@H](CNC2(C(=O)O[C@H]3C[C@H]3C(F)F)CCCCC2)C1	0.0
C[C@H]1CN[C@H](CNC2(C(=O)O[C@@H]3C[C@H]3C(F)F)CCCCC2)C1	0.8
C[C@H]1CN[C@H](CNC2(C(=O)O[C@H]3C[C@@H]3C(F)F)CCCCC2)C1	1.3
C[C@H]1CN[C@@H](CNC2(C(=O)O[C@H]3C[C@H]3C(F)F)CCCCC2)C1	2.0

**C6H10F3NO2 (±0.2 kcal/mol)**

isomer	enthalpy above the lowest of these (kcal/mol)
CO/C(CC(F)(F)F)=N/CCO	0.0
CO/C(CC(F)(F)F)=N\CCO	4.6

**C8H11NO2 (±0.5 kcal/mol)**

isomer	enthalpy above the lowest of these (kcal/mol)
N#C[C@@H]1CC[C@@H](C(=O)O)CC1	0.0
CC(C)[C@H]1C(=O)OC[C@@H]1C#N	14.5
CC(=O)Cc1ccc(CO)[nH]1	22.5
CC(C)CC(=O)/C=C(\O)C#N	27.6
CC(C)CC(=O)C(=O)CC#N	29.1
N#CC/C=C/C(=O)CCCO	39.6
CN(C)[C@H]1O[C@@H]1c1ccco1	69.7
C=C/C=C(\CN)C(=O)[C@H]1CO1	76.0

**C4H10O2Si (±0.17 kcal/mol)**

isomer	enthalpy above the lowest of these (kcal/mol)
C[Si](C)(C)/C=[O+]\[O-]	0.0
C[Si](C)(C)/C=[O+]/[O-]	2.7

**C11H13NO2 (±0.6 kcal/mol)**

isomer	enthalpy above the lowest of these (kcal/mol)
N#CCC[C@H](O)[C@@H](O)c1ccccc1	0.0
C[C@H](O)/C=C\C(=O)c1ccc(N)cc1	3.7
N#C[C@H](O)[C@H](O)CCc1ccccc1	5.1
NC[C@H](O)/C=C/C(=O)c1ccccc1	10.4
C#CC[C@H](O)[C@@H](O)c1ccc(N)cc1	33.1

**C6H8N2O3 (±0.2 kcal/mol)**

isomer	enthalpy above the lowest of these (kcal/mol)
CC(=O)N[C@H]1C(=O)N[C@H]1C=O	0.0
CC(=O)N[C@H]1C(=O)N[C@@H]1C=O	0.1